Calculated conformers (gas phase, atoms numbered as in the SMILES, hydrogens last, machine-learned potential, ±0.1 kcal/mol)

O=C(Cc1ccc(C(F)(F)F)cc1)C1CC1

conformer  shape                                                                       ΔE (kcal/mol)
1          O1-C2-C3-C4 -113°; C2-C3-C4-C5 66°; C6-C7-C8-F9 -78°; O1-C2-C14-C15 -33°    0.00
2          O1-C2-C3-C4 109°; C2-C3-C4-C5 114°; C6-C7-C8-F9 32°; O1-C2-C14-C15 -34°     0.02
3          O1-C2-C3-C4 -108°; C2-C3-C4-C5 -112°; C6-C7-C8-F9 156°; O1-C2-C14-C15 -35°  0.02
4          O1-C2-C3-C4 0°; C2-C3-C4-C5 -89°; C6-C7-C8-F9 153°; O1-C2-C14-C15 -33°      0.64

O=C(Cc1ccc([N+](=O)[O-])cc1)OC(F)(F)F

conformer  shape                                                                                          ΔE (kcal/mol)
1          O1-C2-C3-C4 -100°; C2-C3-C4-C5 74°; C6-C7-N8-O9 -180°; O1-C2-O13-C14 3°; C2-O13-C14-F15 179°   0.00
2          O1-C2-C3-C4 95°; C2-C3-C4-C5 110°; C6-C7-N8-O9 -180°; O1-C2-O13-C14 -4°; C2-O13-C14-F15 -179°  0.04
3          O1-C2-C3-C4 0°; C2-C3-C4-C5 89°; C6-C7-N8-O9 0°; O1-C2-O13-C14 0°; C2-O13-C14-F15 180°         0.14
4          O1-C2-C3-C4 9°; C2-C3-C4-C5 91°; C6-C7-N8-O9 -180°; O1-C2-O13-C14 1°; C2-O13-C14-F15 62°       0.17

O=C(Cc1ccc([N+](=O)[O-])cc1)c1ccco1

conformer  shape                                                                   ΔE (kcal/mol)
1          O1-C2-C3-C4 96°; C2-C3-C4-C5 110°; C6-C7-N8-O9 0°; O1-C2-C13-C14 -3°    0.00
2          O1-C2-C3-C4 -98°; C2-C3-C4-C5 -115°; C6-C7-N8-O9 -2°; O1-C2-C13-C14 2°  0.01
3          O1-C2-C3-C4 94°; C2-C3-C4-C5 107°; C6-C7-N8-O9 179°; O1-C2-C13-C14 -3°  0.02
4          O1-C2-C3-C4 0°; C2-C3-C4-C5 89°; C6-C7-N8-O9 180°; O1-C2-C13-C14 0°     0.79

O=C(Cc1ccccc1)Cc1ccc(F)cc1

conformer  shape                                                                        ΔE (kcal/mol)
1          O1-C2-C3-C4 126°; C2-C3-C4-C5 111°; O1-C2-C10-C11 -84°; C2-C10-C11-C12 58°   0.00
2          O1-C2-C3-C4 124°; C2-C3-C4-C5 119°; O1-C2-C10-C11 120°; C2-C10-C11-C12 117°  0.33
3          O1-C2-C3-C4 120°; C2-C3-C4-C5 -61°; O1-C2-C10-C11 117°; C2-C10-C11-C12 114°  0.34
4          O1-C2-C3-C4 128°; C2-C3-C4-C5 -57°; O1-C2-C10-C11 122°; C2-C10-C11-C12 -61°  0.40
5          O1-C2-C3-C4 135°; C2-C3-C4-C5 -59°; O1-C2-C10-C11 126°; C2-C10-C11-C12 120°  0.52